Calculated bond strengths (gas phase, 298.15 K, machine-learned potential, ±0.4 kcal/mol):

CCC(Cl)C1CCC1:

| bond | radicals formed | bond dissociation enthalpy (kcal/mol) |
| --- | --- | --- |
| C-H | [CH2]CC(Cl)C1CCC1 + hydrogen atom, [H] | 101.7 |
| C-H | CCC(Cl)C1[CH]CC1 + hydrogen atom, [H] | 100.4 |
| C-H | CCC(Cl)C1C[CH]C1 + hydrogen atom, [H] | 100.1 |
| C-H | C[CH]C(Cl)C1CCC1 + hydrogen atom, [H] | 97.8 |
| C-H | CCC(Cl)[C]1CCC1 + hydrogen atom, [H] | 97.3 |
| C-H | CC[C](Cl)C1CCC1 + hydrogen atom, [H] | 96.1 |
| C-C | CC[CH]Cl + [CH]1CCC1 | 90.3 |
| C-C | methyl radical, [CH3] + [CH2]C(Cl)C1CCC1 | 89.8 |
| C-C | ethyl radical, [CH2]C + Cl[CH]C1CCC1 | 87.4 |
| C-Cl | CC[CH]C1CCC1 + chlorine atom, [Cl] | 86.2 |

CCC(Cl)CC(C)=O:

| bond | radicals formed | bond dissociation enthalpy (kcal/mol) |
| --- | --- | --- |
| C-H | [CH2]CC(Cl)CC(C)=O + hydrogen atom, [H] | 101.7 |
| C-H | C[CH]C(Cl)CC(C)=O + hydrogen atom, [H] | 98.1 |
| C-H | CC[C](Cl)CC(C)=O + hydrogen atom, [H] | 96.7 |
| C-H | [CH2]C(=O)CC(Cl)CC + hydrogen atom, [H] | 96.4 |
| C-H | CCC(Cl)[CH]C(C)=O + hydrogen atom, [H] | 93.2 |
| C-C | methyl radical, [CH3] + [CH2]C(Cl)CC(C)=O | 90.3 |
| C-C | ethyl radical, [CH2]C + CC(=O)C[CH]Cl | 88.7 |
| C-Cl | CC[CH]CC(C)=O + chlorine atom, [Cl] | 85.9 |
| C-C | CCC(Cl)C[C]=O + methyl radical, [CH3] | 85.1 |
| C-C | [CH2]C(Cl)CC + acetyl radical, C[C]=O | 83.2 |
| C-C | CC[CH]Cl + [CH2]C(C)=O | 82.8 |

CCC(Cl)CCO:

| bond | radicals formed | bond dissociation enthalpy (kcal/mol) |
| --- | --- | --- |
| O-H | CCC(Cl)CC[O] + hydrogen atom, [H] | 105.1 |
| C-H | [CH2]CC(Cl)CCO + hydrogen atom, [H] | 102.3 |
| C-H | CCC(Cl)[CH]CO + hydrogen atom, [H] | 99.7 |
| C-H | C[CH]C(Cl)CCO + hydrogen atom, [H] | 98.6 |
| C-H | CC[C](Cl)CCO + hydrogen atom, [H] | 96.8 |
| C-H | CCC(Cl)C[CH]O + hydrogen atom, [H] | 95.2 |
| C-O | [CH2]CC(Cl)CC + hydroxyl radical, [OH] | 94.9 |
| C-C | methyl radical, [CH3] + [CH2]C(Cl)CCO | 89.8 |
| C-C | CC[CH]Cl + [CH2]CO | 89.4 |
| C-C | ethyl radical, [CH2]C + OCC[CH]Cl | 88.7 |
| C-C | [CH2]C(Cl)CC + [CH2]O | 87.1 |
| C-Cl | CC[CH]CCO + chlorine atom, [Cl] | 86.5 |

CCC(Cl)CCc1ccc(F)cc1:

| bond | radicals formed | bond dissociation enthalpy (kcal/mol) |
| --- | --- | --- |
| C-F | CCC(Cl)CCc1cc[c]cc1 + fluorine atom, [F] | 126.6 |
| C-H | CCC(Cl)CCc1c[c]c(F)cc1 + hydrogen atom, [H] | 115.0 |
| C-H | CCC(Cl)CCc1[c]cc(F)cc1 + hydrogen atom, [H] | 113.4 |
| C-C | [CH2]CC(Cl)CC + Fc1cc[c]cc1 | 104.7 |
| C-H | [CH2]CC(Cl)CCc1ccc(F)cc1 + hydrogen atom, [H] | 101.9 |
| C-H | CCC(Cl)[CH]Cc1ccc(F)cc1 + hydrogen atom, [H] | 98.6 |
| C-H | C[CH]C(Cl)CCc1ccc(F)cc1 + hydrogen atom, [H] | 97.8 |
| C-H | CC[C](Cl)CCc1ccc(F)cc1 + hydrogen atom, [H] | 96.6 |
| C-C | CC[CH]Cl + [CH2]Cc1ccc(F)cc1 | 90.0 |
| C-C | methyl radical, [CH3] + [CH2]C(Cl)CCc1ccc(F)cc1 | 89.8 |
| C-H | CCC(Cl)C[CH]c1ccc(F)cc1 + hydrogen atom, [H] | 89.2 |
| C-C | ethyl radical, [CH2]C + Fc1ccc(CC[CH]Cl)cc1 | 88.6 |
| C-Cl | CC[CH]CCc1ccc(F)cc1 + chlorine atom, [Cl] | 86.5 |
| C-C | [CH2]C(Cl)CC + [CH2]c1ccc(F)cc1 | 78.5 |

CCC(Cl)CCl:

| bond | radicals formed | bond dissociation enthalpy (kcal/mol) |
| --- | --- | --- |
| C-H | [CH2]CC(Cl)CCl + hydrogen atom, [H] | 101.9 |
| C-H | C[CH]C(Cl)CCl + hydrogen atom, [H] | 98.1 |
| C-H | CCC(Cl)[CH]Cl + hydrogen atom, [H] | 97.7 |
| C-H | CC[C](Cl)CCl + hydrogen atom, [H] | 95.7 |
| C-C | methyl radical, [CH3] + [CH2]C(Cl)CCl | 90.2 |
| C-C | ethyl radical, [CH2]C + Cl[CH]CCl | 88.0 |
| C-C | CC[CH]Cl + [CH2]Cl | 86.9 |
| C-Cl | [CH2]C(Cl)CC + chlorine atom, [Cl] | 84.0 |
| C-Cl | CC[CH]CCl + chlorine atom, [Cl] | 83.7 |

CCC(Cl)CO:

| bond | radicals formed | bond dissociation enthalpy (kcal/mol) |
| --- | --- | --- |
| O-H | CCC(Cl)C[O] + hydrogen atom, [H] | 106.3 |
| C-H | [CH2]CC(Cl)CO + hydrogen atom, [H] | 101.9 |
| C-H | CC[C](Cl)CO + hydrogen atom, [H] | 97.9 |
| C-H | C[CH]C(Cl)CO + hydrogen atom, [H] | 97.7 |
| C-O | [CH2]C(Cl)CC + hydroxyl radical, [OH] | 95.2 |
| C-H | CCC(Cl)[CH]O + hydrogen atom, [H] | 95.0 |
| C-C | ethyl radical, [CH2]C + OC[CH]Cl | 89.8 |
| C-C | methyl radical, [CH3] + [CH2]C(Cl)CO | 89.6 |
| C-Cl | CC[CH]CO + chlorine atom, [Cl] | 87.5 |
| C-C | CC[CH]Cl + [CH2]O | 86.7 |